Calculated heats of reaction (isolated molecules, 298.15 K, machine-learned potential, ±0.8 kcal/mol)

reaction	type	ΔH (kcal/mol)	ΔG (kcal/mol)
O=C(NC1CCNCC1)c1ccco1 + water, O → NC1CCNCC1 + 2-carboxyfuran, O=C(O)c1ccco1	hydrolysis of the C(=O)-N bond	9.6	8.1
O=C(NC1CCNCC1)c1ccco1 + chlorine, ClCl → O=C(NC1CCNCC1Cl)c1ccco1 + hydrogen chloride, Cl	chlorination of a saturated carbon	-30.9	-30.1
O=C(NC1CCNCC1)c1ccco1 + chlorine, ClCl → O=C(NC1CCNC(Cl)C1)c1ccco1 + hydrogen chloride, Cl	chlorination of a saturated carbon	-30.8	-29.9
O=C(NC1CCNCC1)c1ccco1 + chlorine, ClCl → O=C(NC1CCNCC1)c1ccc(Cl)o1 + hydrogen chloride, Cl	chlorination of the aromatic ring	-25.7	-25.1
O=C(NC1CCOC1)c1cnsc1 + chlorine, ClCl → O=C(NC1CCOC1Cl)c1cnsc1 + hydrogen chloride, Cl	chlorination of a saturated carbon	-35.4	-34.7
O=C(NC1CCOC1)c1cnsc1 + chlorine, ClCl → O=C(NC1CCOC1)c1csnc1Cl + hydrogen chloride, Cl	chlorination of the aromatic ring	-28.6	-27.4
O=C(NC1CCOC1)c1cnsc1 + chlorine, ClCl → O=C(NC1CCOC1)c1cnsc1Cl + hydrogen chloride, Cl	chlorination of the aromatic ring	-25.3	-24.4
O=C(NC1CCOC1)c1cnsc1 + methane, C → Cc1cnsc1 + O=CNC1CCOC1	exchange of groups with methane	8.0	4.9
O=C(NC1CCOC2CCCCC12)c1cnns1 + chlorine, ClCl → O=C(NC1CCOC2CCCCC12)c1snnc1Cl + hydrogen chloride, Cl	chlorination of the aromatic ring	-20.4	-19.6
O=C(NC1CCOC2CCCCC12)c1cnns1 + chlorine, ClCl → O=C(NC1(Cl)CCOC2CCCCC21)c1cnns1 + hydrogen chloride, Cl	chlorination of a saturated carbon	-28.4	-26.9
O=C(NC1CCOC2CCCCC12)c1cnns1 + chlorine, ClCl → O=C(NC1CC(Cl)OC2CCCCC12)c1cnns1 + hydrogen chloride, Cl	chlorination of a saturated carbon	-30.2	-29.4
O=C(NC1CCOC2CCCCC12)c1cnns1 + nitric acid, O[N+](=O)[O-] → O=C(NC1CCOC2CCCCC12)c1snnc1[N+](=O)[O-] + water, O	nitration of the aromatic ring with nitric acid	-16.7	-14.4